**Computed bonds broken and formed (gas phase, 298.15 K, bond dissociation enthalpies in kcal/mol, machine-learned potential, ±0.6 kcal/mol)**

CC(=O)Oc1cc(C(=O)O)[nH]n1 + C (methane) -> CC(=O)O (acetic acid) + CC(=O)Oc1cc[nH]n1; broken C-C in CC(=O)Oc1cc(C(=O)O)[nH]n1 113.6, C-H in C (methane) 104.7; formed C-C in CC(=O)O (acetic acid) 93.8, C-H in CC(=O)Oc1cc[nH]n1 119.4; ΔH 218.3 - 213.2 = 5.1 kcal/mol